A relaxed molecule, computed positions (Å). Atoms in the order of the SMILES, hydrogens last

14
C3H6N2O2S
N -0.91 0.61 -1.82
C -0.58 1.28 -0.68
O -0.17 2.42 -0.67
C -0.74 0.47 0.60
C 0.41 -0.48 0.77
S 2.03 0.15 0.96
N 0.15 -1.73 0.74
O 1.32 -2.48 0.89
H -0.67 1.04 -2.69
H -1.06 -0.38 -1.79
H -1.66 -0.12 0.57
H -0.78 1.17 1.42
H 1.66 1.42 0.79
H 1.00 -3.38 0.90

Bonds of each atom but hydrogen, with their lengths:
N1: C2 1.36, H9 1.00, H10 1.00
C2: N1 1.36, O3 1.21, C4 1.52
O3: C2 1.21
C4: C2 1.52, C5 1.50, H11 1.09, H12 1.08
C5: C4 1.50, S6 1.75, N7 1.28
S6: C5 1.75, H13 1.33
N7: C5 1.28, O8 1.40
O8: N7 1.40, H14 0.96

Double bonds: C2=O3, C5=N7

C5=N7 Z: S6 and O8 on the same side

SMILES: NC(=O)C/C(S)=N/O